Proton affinities, computed (isolated molecules, 298.15 K, machine-learned potential, ±0.5 kcal/mol):

CC#CCN=C[N+](=O)[O-]

ion formed: atom; proton affinity (kcal/mol)
- CC#CC[NH+]=C[N+](=O)[O-]: N; 202.7

C=CCN=CC

- C=CC[NH+]=CC: N; 225.0

CC(=O)c1cc(C(C)=O)on1

- CC(=O)c1cc(C(C)=O)o[nH+]1: N; 197.9
- CC(=O)c1cc(C(C)=[OH+])no1: O; 192.7